Reaction enthalpies from bond strengths (calculated, gas phase, 298.15 K, bond dissociation enthalpies in kcal/mol, ±0.5 kcal/mol)

C=C(C)CC(CN)OC + ClCl (chlorine) -> COC(Cl)CN + C=C(C)CCl: ΔH -26.8 kcal/mol
  broken: C-C in C=C(C)CC(CN)OC 72.3, Cl-Cl in ClCl (chlorine) 57.8
  formed: C-Cl in COC(Cl)CN 85.6, C-Cl in C=C(C)CCl 71.3

CC(CBr)OC(=O)CC(=O)O + Br (hydrogen bromide) -> O=C(O)Br + CC(=O)OC(C)CBr: ΔH 6.7 kcal/mol
  broken: C-C in CC(CBr)OC(=O)CC(=O)O 86.9, Br-H in Br (hydrogen bromide) 87.2
  formed: C-Br in O=C(O)Br 68.8, C-H in CC(=O)OC(C)CBr 98.6